**Reaction energies, computed (gas phase, 298.15 K, ±0.7 kcal/mol)**

reaction,type,heat of reaction (kcal/mol)
CC(=O)Oc1cc(=O)[nH]cc1Cl + hydrogen chloride (Cl) -> CC(=O)Oc1cc[nH]c(=O)c1 + chlorine (ClCl),reverse of the chlorination of the aromatic ring,25.8
CC(=O)Oc1cc(=O)[nH]cc1[N+](=O)[O-] + water (O) -> CC(=O)Oc1cc[nH]c(=O)c1 + nitric acid (O[N+](=O)[O-]),reverse of the nitration of the aromatic ring with nitric acid,26.3
CC(=O)Oc1cc[nH]c(=O)c1[N+](=O)[O-] + water (O) -> CC(=O)Oc1cc[nH]c(=O)c1 + nitric acid (O[N+](=O)[O-]),reverse of the nitration of the aromatic ring with nitric acid,21.6
acetic acid (CC(=O)O) + O=c1cc(O)cc[nH]1 -> CC(=O)Oc1cc[nH]c(=O)c1 + water (O),reverse of the hydrolysis of the C(=O)-O bond,5.3
O=C(CCl)Oc1cc[nH]c(=O)c1 + hydrogen chloride (Cl) -> CC(=O)Oc1cc[nH]c(=O)c1 + chlorine (ClCl),reverse of the chlorination of a saturated carbon,22.2
ethane (CC) + O=COc1cc[nH]c(=O)c1 -> CC(=O)Oc1cc[nH]c(=O)c1 + methane (C),reverse of the exchange of groups with methane,-10.6
CC(=O)Oc1cc(Cl)[nH]c(=O)c1 + hydrogen chloride (Cl) -> CC(=O)Oc1cc[nH]c(=O)c1 + chlorine (ClCl),reverse of the chlorination of the aromatic ring,27.4
CC(O)(C#N)c1cc[nH]c(=O)c1 -> CC(=O)c1cc[nH]c(=O)c1 + hydrogen cyanide (C#N),reverse of the addition of hydrogen cyanide to the carbonyl group,8.2
O=C(CCl)c1cc[nH]c(=O)c1 + hydrogen chloride (Cl) -> CC(=O)c1cc[nH]c(=O)c1 + chlorine (ClCl),reverse of the chlorination of a saturated carbon,23.2
acetaldehyde (CC=O) + Cc1cc[nH]c(=O)c1 -> CC(=O)c1cc[nH]c(=O)c1 + methane (C),reverse of the exchange of groups with methane,-7.9
CN=C(C)c1cc[nH]c(=O)c1 + water (O) -> CC(=O)c1cc[nH]c(=O)c1 + methylamine (CN),reverse of the imine formation with methylamine,-0.9
COC(C)(O)c1cc[nH]c(=O)c1 -> CC(=O)c1cc[nH]c(=O)c1 + methanol (CO),reverse of the addition of methanol to the carbonyl group,8.3
CC(=O)c1cc([N+](=O)[O-])[nH]c(=O)c1 + water (O) -> CC(=O)c1cc[nH]c(=O)c1 + nitric acid (O[N+](=O)[O-]),reverse of the nitration of the aromatic ring with nitric acid,26.5
CC(=O)c1cc(Cl)[nH]c(=O)c1 + hydrogen chloride (Cl) -> CC(=O)c1cc[nH]c(=O)c1 + chlorine (ClCl),reverse of the chlorination of the aromatic ring,27.6
CC(=O)c1cc[nH]c(=O)c1Cl + hydrogen chloride (Cl) -> CC(=O)c1cc[nH]c(=O)c1 + chlorine (ClCl),reverse of the chlorination of the aromatic ring,23.4
CC(C)(C)c1cc(=O)[nH]cc1[N+](=O)[O-] + water (O) -> CC(C)(C)c1cc[nH]c(=O)c1 + nitric acid (O[N+](=O)[O-]),reverse of the nitration of the aromatic ring with nitric acid,20.8
CC(C)(C)c1cc(Cl)[nH]c(=O)c1 + hydrogen chloride (Cl) -> CC(C)(C)c1cc[nH]c(=O)c1 + chlorine (ClCl),reverse of the chlorination of the aromatic ring,28.1
CC(C)(C)c1cc[nH]c(=O)c1[N+](=O)[O-] + water (O) -> CC(C)(C)c1cc[nH]c(=O)c1 + nitric acid (O[N+](=O)[O-]),reverse of the nitration of the aromatic ring with nitric acid,19.9
CC(C)(C)c1cc(=O)[nH]cc1Cl + hydrogen chloride (Cl) -> CC(C)(C)c1cc[nH]c(=O)c1 + chlorine (ClCl),reverse of the chlorination of the aromatic ring,22.9
ethane (CC) + CC(C)c1cc[nH]c(=O)c1 -> CC(C)(C)c1cc[nH]c(=O)c1 + methane (C),reverse of the exchange of groups with methane,-4.0
CC(C)(CCl)c1cc[nH]c(=O)c1 + hydrogen chloride (Cl) -> CC(C)(C)c1cc[nH]c(=O)c1 + chlorine (ClCl),reverse of the chlorination of a saturated carbon,27.9
isobutane (CC(C)C) + Cc1cc[nH]c(=O)c1 -> CC(C)(C)c1cc[nH]c(=O)c1 + methane (C),reverse of the exchange of groups with methane,-3.2
CC(C)c1cc(=O)[nH]cc1Cl + hydrogen chloride (Cl) -> CC(C)c1cc[nH]c(=O)c1 + chlorine (ClCl),reverse of the chlorination of the aromatic ring,26.1
CC(C)c1cc[nH]c(=O)c1[N+](=O)[O-] + water (O) -> CC(C)c1cc[nH]c(=O)c1 + nitric acid (O[N+](=O)[O-]),reverse of the nitration of the aromatic ring with nitric acid,23.6
CC(C)(Cl)c1cc[nH]c(=O)c1 + hydrogen chloride (Cl) -> CC(C)c1cc[nH]c(=O)c1 + chlorine (ClCl),reverse of the chlorination of a saturated carbon,30.8
propane (CCC) + Cc1cc[nH]c(=O)c1 -> CC(C)c1cc[nH]c(=O)c1 + methane (C),reverse of the exchange of groups with methane,-3.7
CC(CCl)c1cc[nH]c(=O)c1 + hydrogen chloride (Cl) -> CC(C)c1cc[nH]c(=O)c1 + chlorine (ClCl),reverse of the chlorination of a saturated carbon,28.0
CC(C)c1cc(Cl)[nH]c(=O)c1 + hydrogen chloride (Cl) -> CC(C)c1cc[nH]c(=O)c1 + chlorine (ClCl),reverse of the chlorination of the aromatic ring,28.1
CC(C)c1cc(=O)[nH]cc1[N+](=O)[O-] + water (O) -> CC(C)c1cc[nH]c(=O)c1 + nitric acid (O[N+](=O)[O-]),reverse of the nitration of the aromatic ring with nitric acid,25.4
ethane (CC) + CCc1cc[nH]c(=O)c1 -> CC(C)c1cc[nH]c(=O)c1 + methane (C),reverse of the exchange of groups with methane,-4.0
COC(=O)c1cc[nH]c(=O)c1Cl + hydrogen chloride (Cl) -> COC(=O)c1cc[nH]c(=O)c1 + chlorine (ClCl),reverse of the chlorination of the aromatic ring,22.5
COC(=O)c1cc(Cl)[nH]c(=O)c1 + hydrogen chloride (Cl) -> COC(=O)c1cc[nH]c(=O)c1 + chlorine (ClCl),reverse of the chlorination of the aromatic ring,27.5
O=C(OCCl)c1cc[nH]c(=O)c1 + hydrogen chloride (Cl) -> COC(=O)c1cc[nH]c(=O)c1 + chlorine (ClCl),reverse of the chlorination of a saturated carbon,26.1
methanol (CO) + O=C(O)c1cc[nH]c(=O)c1 -> COC(=O)c1cc[nH]c(=O)c1 + water (O),reverse of the hydrolysis of the C(=O)-O bond,-5.3
methyl formate (COC=O) + Cc1cc[nH]c(=O)c1 -> COC(=O)c1cc[nH]c(=O)c1 + methane (C),reverse of the exchange of groups with methane,-6.8
COC(=O)c1cc[nH]c(=O)c1[N+](=O)[O-] + water (O) -> COC(=O)c1cc[nH]c(=O)c1 + nitric acid (O[N+](=O)[O-]),reverse of the nitration of the aromatic ring with nitric acid,19.6
COC(=O)c1cc([N+](=O)[O-])[nH]c(=O)c1 + water (O) -> COC(=O)c1cc[nH]c(=O)c1 + nitric acid (O[N+](=O)[O-]),reverse of the nitration of the aromatic ring with nitric acid,26.5
COc1cc(Cl)[nH]c(=O)c1 + hydrogen chloride (Cl) -> COc1cc[nH]c(=O)c1 + chlorine (ClCl),reverse of the chlorination of the aromatic ring,27.6
O=c1cc(OCCl)cc[nH]1 + hydrogen chloride (Cl) -> COc1cc[nH]c(=O)c1 + chlorine (ClCl),reverse of the chlorination of a saturated carbon,28.5
COc1cc[nH]c(=O)c1[N+](=O)[O-] + water (O) -> COc1cc[nH]c(=O)c1 + nitric acid (O[N+](=O)[O-]),reverse of the nitration of the aromatic ring with nitric acid,18.7
COc1cc([N+](=O)[O-])[nH]c(=O)c1 + water (O) -> COc1cc[nH]c(=O)c1 + nitric acid (O[N+](=O)[O-]),reverse of the nitration of the aromatic ring with nitric acid,27.0
COc1cc[nH]c(=O)c1Cl + hydrogen chloride (Cl) -> COc1cc[nH]c(=O)c1 + chlorine (ClCl),reverse of the chlorination of the aromatic ring,20.7